## Bonds broken and formed (calculated, gas phase, 298.15 K, bond dissociation enthalpies in kJ/mol, ±1.9 kJ/mol)

O=C(O)NC1CO1 + water (O) → O=C(O)N(O)C1CO1 + hydrogen ([H][H]): ΔH 242 kJ/mol
  broken: N-H in O=C(O)NC1CO1 451, O-H in water (O) 496
  formed: N-O in O=C(O)N(O)C1CO1 270, H-H in hydrogen ([H][H]) 435